**Bond lengths and angles, calculated (gas phase, atoms numbered as in the SMILES, hydrogens last)**

C1CCC[C@H]2[C@@H](CC1)C[C@H]1CCCC[C@H]12

bond: length (Å)
C1-C2: 1.530
C2-C3: 1.523
C3-C4: 1.537
C4-C5: 1.519
C5-C6: 1.563
C6-C7: 1.537
C7-C8: 1.540
C6-C9: 1.550
C9-C10: 1.531
C10-C11: 1.526
C11-C12: 1.526
C12-C13: 1.524
C13-C14: 1.525
C14-C15: 1.529
C8-C1: 1.535
C15-C10: 1.534
C15-C5: 1.533

angle: value (degrees)
C2-C1-C8: 115.8
C1-C2-C3: 114.1
C2-C3-C4: 114.3
C3-C4-C5: 111.3
C4-C5-C6: 116.2
C4-C5-C15: 116.1
C6-C5-C15: 105.6
C5-C6-C7: 119.0
C5-C6-C9: 104.0
C7-C6-C9: 109.6
C6-C7-C8: 119.7
C7-C8-C1: 116.7
C6-C9-C10: 106.6
C9-C10-C11: 115.5

Cc1cccc(C(=O)O[C@H]2CCCC[C@H]2S(C)(=O)=O)c1

bond: length (Å)
C1-C2: 1.503
C2:C3: 1.396
C3:C4: 1.390
C4:C5: 1.388
C5:C6: 1.392
C6-C7: 1.487
C7=O8: 1.205
C7-O9: 1.349
O9-C10: 1.444
C10-C11: 1.523
C11-C12: 1.526
C12-C13: 1.525
C13-C14: 1.528
C14-C15: 1.525
C15-S16: 1.792
S16-C17: 1.767
S16=O18: 1.436
S16=O19: 1.435
C6:C20: 1.395
C20:C2: 1.392
C15-C10: 1.520

angle: value (degrees)
C1-C2-C3: 120.7
C1-C2-C20: 120.9
C3-C2-C20: 118.4
C2-C3-C4: 121.1
C3-C4-C5: 120.1
C4-C5-C6: 119.4
C5-C6-C7: 117.7
C5-C6-C20: 120.2
C7-C6-C20: 122.1
C6-C7-O8: 124.5
C6-C7-O9: 112.0
O8-C7-O9: 123.5
C7-O9-C10: 115.8
O9-C10-C11: 110.1

CS(=O)(=O)[C@]12NCCC[C@H]1C[C@H](C(=O)N[C@H]1CCN1)N2

bond: length (Å)
C1-S2: 1.770
S2=O3: 1.439
S2=O4: 1.441
S2-C5: 1.840
C5-N6: 1.442
N6-C7: 1.472
C7-C8: 1.516
C8-C9: 1.525
C9-C10: 1.525
C10-C11: 1.530
C11-C12: 1.531
C12-C13: 1.531
C13=O14: 1.219
C13-N15: 1.354
N15-C16: 1.427
C16-C17: 1.536
C17-C18: 1.539
C18-N19: 1.485
C12-N20: 1.480
C10-C5: 1.531
N19-C16: 1.481
N20-C5: 1.454

angle: value (degrees)
C1-S2-O3: 107.6
C1-S2-O4: 107.5
C1-S2-C5: 108.2
O3-S2-O4: 119.2
O3-S2-C5: 108.6
O4-S2-C5: 105.3
S2-C5-N6: 107.9
S2-C5-C10: 113.6
S2-C5-N20: 107.0
N6-C5-C10: 111.9
N6-C5-N20: 112.0
C10-C5-N20: 104.4
C5-N6-C7: 116.3
N6-C7-C8: 109.2

CS(=O)(=O)[C@]12NCCC[C@H]1C[C@H](C(=O)N[C@@H]1CCN1)N2

bond: length (Å)
C1-S2: 1.766
S2=O3: 1.445
S2=O4: 1.436
S2-C5: 1.829
C5-N6: 1.453
N6-C7: 1.465
C7-C8: 1.521
C8-C9: 1.524
C9-C10: 1.526
C10-C11: 1.530
C11-C12: 1.530
C12-C13: 1.530
C13=O14: 1.222
C13-N15: 1.350
N15-C16: 1.432
C16-C17: 1.537
C17-C18: 1.539
C18-N19: 1.484
C12-N20: 1.466
C10-C5: 1.545
N19-C16: 1.478
N20-C5: 1.449

angle: value (degrees)
C1-S2-O3: 107.6
C1-S2-O4: 108.4
C1-S2-C5: 104.6
O3-S2-O4: 118.7
O3-S2-C5: 108.4
O4-S2-C5: 108.3
S2-C5-N6: 105.9
S2-C5-C10: 109.1
S2-C5-N20: 110.9
N6-C5-C10: 116.4
N6-C5-N20: 109.2
C10-C5-N20: 105.3
C5-N6-C7: 117.4
N6-C7-C8: 113.2

CS(=O)(=O)[C@]12NCCC[C@H]1C[C@@H](C(=O)N[C@H]1CCN1)N2

bond: length (Å)
C1-S2: 1.767
S2=O3: 1.437
S2=O4: 1.442
S2-C5: 1.836
C5-N6: 1.439
N6-C7: 1.461
C7-C8: 1.516
C8-C9: 1.520
C9-C10: 1.532
C10-C11: 1.530
C11-C12: 1.545
C12-C13: 1.527
C13=O14: 1.220
C13-N15: 1.352
N15-C16: 1.428
C16-C17: 1.541
C17-C18: 1.539
C18-N19: 1.483
C12-N20: 1.470
C10-C5: 1.533
N19-C16: 1.473
N20-C5: 1.452

angle: value (degrees)
C1-S2-O3: 108.3
C1-S2-O4: 108.1
C1-S2-C5: 107.1
O3-S2-O4: 118.9
O3-S2-C5: 109.4
O4-S2-C5: 104.5
S2-C5-N6: 103.3
S2-C5-C10: 112.7
S2-C5-N20: 106.6
N6-C5-C10: 114.5
N6-C5-N20: 116.3
C10-C5-N20: 103.5
C5-N6-C7: 114.8
N6-C7-C8: 109.0

CS(=O)(=O)[C@]12NCCC[C@@H]1C[C@H](C(=O)N[C@H]1CCN1)N2

bond: length (Å)
C1-S2: 1.772
S2=O3: 1.439
S2=O4: 1.439
S2-C5: 1.867
C5-N6: 1.430
N6-C7: 1.480
C7-C8: 1.528
C8-C9: 1.534
C9-C10: 1.515
C10-C11: 1.520
C11-C12: 1.549
C12-C13: 1.525
C13=O14: 1.216
C13-N15: 1.360
N15-C16: 1.431
C16-C17: 1.537
C17-C18: 1.540
C18-N19: 1.483
C12-N20: 1.493
C10-C5: 1.527
N19-C16: 1.477
N20-C5: 1.457

angle: value (degrees)
C1-S2-O3: 107.2
C1-S2-O4: 107.2
C1-S2-C5: 103.3
O3-S2-O4: 118.8
O3-S2-C5: 109.8
O4-S2-C5: 109.4
S2-C5-N6: 111.5
S2-C5-C10: 113.1
S2-C5-N20: 104.6
N6-C5-C10: 109.6
N6-C5-N20: 113.4
C10-C5-N20: 104.4
C5-N6-C7: 114.6
N6-C7-C8: 112.2